## Computed isomers (gas phase, 298.15 K)

### C6H7FN2O3 (±0.01 eV)

| isomer | enthalpy above the lowest of these (eV) |
| --- | --- |
| NC(=O)[C@@H]1C(=O)NC(=O)[C@H]1CF | 0.000 |
| NC(=O)[C@@H]1C(=O)NC(=O)[C@@H]1CF | 0.101 |

### C13H16OS2 (±0.011 eV)

| isomer | enthalpy above the lowest of these (eV) |
| --- | --- |
| C=C[C@@H](SC)S/C=C/c1ccc(OC)cc1 | 0.000 |
| C=C[C@@H](SC)S/C=C\c1ccc(OC)cc1 | 0.017 |

### C5H6ClNO3 (±0.009 eV)

| isomer | enthalpy above the lowest of these (eV) |
| --- | --- |
| O=C(O)[C@@H]1C(=O)N[C@H]1CCl | 0.000 |
| O=C(O)[C@@H]1C(=O)N[C@@H]1CCl | 0.019 |

### C11H10O3 (±0.01 eV)

| isomer | enthalpy above the lowest of these (eV) |
| --- | --- |
| CC(=O)/C=C/c1cccc(C(=O)O)c1 | 0.000 |
| CC(=O)/C=C\c1cccc(C(=O)O)c1 | 0.225 |

### C5H4ClF3 (±0.008 eV)

| isomer | enthalpy above the lowest of these (eV) |
| --- | --- |
| C=C(Cl)/C=C/C(F)(F)F | 0.000 |
| C=C(Cl)/C=C\C(F)(F)F | 0.271 |

### C8H15BO3 (±0.01 eV)

| isomer | enthalpy above the lowest of these (eV) |
| --- | --- |
| CC(=O)C[C@@H]1CC[C@H](B(O)O)C1 | 0.000 |
| CC(=O)C[C@@H]1CC[C@@H](B(O)O)C1 | 0.025 |

### C15H15N (±0.03 eV)

| isomer | enthalpy above the lowest of these (eV) |
| --- | --- |
| C/C(=C/c1ccccc1)c1ccc(N)cc1 | 0.000 |
| C/C(=C/c1ccc(N)cc1)c1ccccc1 | 0.003 |
| C/C(=C\c1ccc(C)cc1)c1ccncc1 | 0.205 |
| C/C(=C/c1ccncc1)Cc1ccccc1 | 0.310 |
| C/C(=C/Cc1ccccc1)c1ccncc1 | 0.375 |
| N#Cc1ccc(C=C=CCC2CCC2)cc1 | 2.256 |

### C11H14O5 (±0.011 eV)

| isomer | enthalpy above the lowest of these (eV) |
| --- | --- |
| COC(=O)[C@@H](O)[C@H](O)COc1ccccc1 | 0.000 |
| COC(=O)[C@@H](O)[C@@H](O)COc1ccccc1 | 0.086 |